Enthalpies of isomers, calculated (gas phase, 298.15 K, machine-learned potential, ±0.9 kJ/mol)

C6H10OS

| isomer | ΔH relative to the lowest isomer listed (kJ/mol) |
| --- | --- |
| C=CO[C@@H](C)/C=C\S | 0 |
| C=CO[C@@H](C)/C=C/S | 4 |

C12H13ClO

| isomer | ΔH relative to the lowest isomer listed (kJ/mol) |
| --- | --- |
| ClC/C=C/[C@@H]1C[C@H]1Oc1ccccc1 | 0 |
| ClC/C=C/[C@@H]1C[C@@H]1Oc1ccccc1 | 1 |
| ClC/C=C\[C@@H]1C[C@H]1Oc1ccccc1 | 2 |
| ClC/C=C\[C@@H]1C[C@@H]1Oc1ccccc1 | 5 |